**Conformers (calculated, isolated molecules, atoms numbered as in the SMILES, hydrogens last, ±0.4 kJ/mol)**

C#C[C@@H]1C[C@@H](S(C)(=O)=O)CCC1=O

| conformer | shape | ΔE (kJ/mol) |
| --- | --- | --- |
| 1 | C4-C5-S6-C7 -66° | 0.00 |
| 2 | C4-C5-S6-C7 -175° | 1.05 |
| 3 | C4-C5-S6-C7 64° | 2.41 |
| 4 | C4-C5-S6-C7 -58° | 10.90 |
| 5 | C4-C5-S6-C7 -67° | 16.02 |

C#C[C@@H]1C[C@H](S(C)(=O)=O)CCC1=O

| conformer | shape | ΔE (kJ/mol) |
| --- | --- | --- |
| 1 | C4-C5-S6-C7 63° | 0.00 |
| 2 | C4-C5-S6-C7 -62° | 0.27 |
| 3 | C4-C5-S6-C7 175° | 1.23 |
| 4 | C4-C5-S6-C7 57° | 8.20 |
| 5 | C4-C5-S6-C7 167° | 10.70 |

C#C[C@@H]1C[C@H](S)CCC1=O

| conformer | shape | ΔE (kJ/mol) |
| --- | --- | --- |
| 1 | C4-C5-S6-H16 -63° | 0.00 |
| 2 | C4-C5-S6-H16 -180° | 1.71 |
| 3 | C4-C5-S6-H16 -62° | 13.20 |
| 4 | C4-C5-S6-H16 172° | 14.64 |
| 5 | C4-C5-S6-H16 -60° | 16.92 |

C#C[C@@H]1C[C@@H]([N+](=O)[O-])CCC1=O

| conformer | shape | ΔE (kJ/mol) |
| --- | --- | --- |
| 1 | C4-C5-N6-O7 58° | 0.00 |
| 2 | C4-C5-N6-O7 61° | 7.33 |
| 3 | C4-C5-N6-O7 -106° | 11.28 |
| 4 | C4-C5-N6-O7 48° | 15.61 |

C#C[C@@H]1C[C@H]([N+](=O)[O-])CCC1=O

| conformer | shape | ΔE (kJ/mol) |
| --- | --- | --- |
| 1 | C4-C5-N6-O7 118° | 0.00 |
| 2 | C4-C5-N6-O7 100° | 10.36 |

C#C[C@@H]1CCC(=O)[C@@H](C#N)C1

| conformer | shape | ΔE (kJ/mol) |
| --- | --- | --- |
| 1 | differs in other angles | 0.00 |
| 2 | differs in other angles | 0.10 |
| 3 | differs in other angles | 16.16 |
| 4 | differs in other angles | 18.84 |
| 5 | differs in other angles | 18.86 |